Calculated enthalpies of homolysis (gas phase, 298.15 K, ±2 kJ/mol)

C#Cc1c[nH]c2cc(OC)ccc12

bond: radicals formed, enthalpy of homolysis (kJ/mol)
C-O: C#Cc1c[nH]c2cc([O])ccc12 + [CH3] (methyl radical), 254.6
N-H: C#CC1=C[N]c2cc(OC)ccc21 + [H] (hydrogen atom), 362.4
C-H: C#Cc1c[nH]c2cc(O[CH2])ccc12 + [H] (hydrogen atom), 407.0
C-O: C#Cc1c[nH]c2c[c]ccc12 + C[O] (methoxy radical), 424.6
C-H: C#Cc1c[nH]c2cc(OC)[c]cc12 + [H] (hydrogen atom), 473.9
C-H: C#Cc1c[nH]c2[c]c(OC)ccc12 + [H] (hydrogen atom), 476.9
C-H: C#Cc1c[nH]c2cc(OC)c[c]c12 + [H] (hydrogen atom), 477.2
C-H: C#Cc1[c][nH]c2cc(OC)ccc12 + [H] (hydrogen atom), 503.2
C-H: [C]#Cc1c[nH]c2cc(OC)ccc12 + [H] (hydrogen atom), 518.6
C-C: [C]#C + COc1ccc2[c]c[nH]c2c1, 620.6

N#CN1CCC(C=O)CC1

C-C: N#CN1CC[CH]CC1 + [CH]=O (formyl radical), 343.0
C-H: N#CN1CC[C](C=O)CC1 + [H] (hydrogen atom), 364.4
C-H: N#CN1CCC([C]=O)CC1 + [H] (hydrogen atom), 374.7
C-H: N#CN1[CH]CC(C=O)CC1 + [H] (hydrogen atom), 395.8
C-H: N#CN1C[CH]C(C=O)CC1 + [H] (hydrogen atom), 421.5
C-N: [C]#N + O=CC1CC[N]CC1, 464.1